Conformers, computed (gas phase, atoms numbered as in the SMILES, hydrogens last, ±0.1 kcal/mol):

Cc1c(NO)ccc([Si](C)(C)C)c1Br

conformer	shape	relative energy (kcal/mol)
1	C2-C3-N4-O5 -163°; C3-N4-O5-H19 -121°; C7-C8-Si9-C10 0°	0.00
2	C2-C3-N4-O5 69°; C3-N4-O5-H19 -125°; C7-C8-Si9-C10 -1°	1.17
3	C2-C3-N4-O5 163°; C3-N4-O5-H19 -53°; C7-C8-Si9-C10 -1°	2.42

Cc1c(NO)ccc2c(P(C)C)cccc12

conformer	shape	relative energy (kcal/mol)
1	C2-C3-N4-O5 164°; C3-N4-O5-H21 122°; C8-C9-P10-C11 179°	0.00
2	C2-C3-N4-O5 69°; C3-N4-O5-H21 -125°; C8-C9-P10-C11 -78°	0.52
3	C2-C3-N4-O5 -163°; C3-N4-O5-H21 -122°; C8-C9-P10-C11 -129°	0.96
4	C2-C3-N4-O5 66°; C3-N4-O5-H21 47°; C8-C9-P10-C11 -79°	2.24

Cc1c(NO)cccc1C(F)(F)F

conformer	shape	relative energy (kcal/mol)
1	C2-C3-N4-O5 -164°; C3-N4-O5-H18 -121°; C8-C9-C10-F11 -2°	0.00
2	C2-C3-N4-O5 -69°; C3-N4-O5-H18 125°; C8-C9-C10-F11 -128°	1.37
3	C2-C3-N4-O5 66°; C3-N4-O5-H18 50°; C8-C9-C10-F11 129°	3.68

Cc1c(NO)ccnc1CC=O

conformer	shape	relative energy (kcal/mol)
1	C2-C3-N4-O5 -162°; C3-N4-O5-H17 -121°; N8-C9-C10-C11 -101°; C9-C10-C11-O12 -119°	0.00
2	C2-C3-N4-O5 164°; C3-N4-O5-H17 121°; N8-C9-C10-C11 111°; C9-C10-C11-O12 11°	0.46
3	C2-C3-N4-O5 163°; C3-N4-O5-H17 122°; N8-C9-C10-C11 17°; C9-C10-C11-O12 -132°	1.29
4	C2-C3-N4-O5 -162°; C3-N4-O5-H17 -121°; N8-C9-C10-C11 13°; C9-C10-C11-O12 -131°	1.37